Proton affinities, calculated (gas phase, 298.15 K, ±0.5 kcal/mol)

C=CCC(O)CC=C:

ion formed	atom	proton affinity (kcal/mol)
C=CCC([OH2+])CC=C	O	200.2

C=CCC(O)CCN:

ion formed	atom	proton affinity (kcal/mol)
C=CCC(O)CC[NH3+]	N	232.2

C=CCC(O)CCO:

ion formed	atom	proton affinity (kcal/mol)
C=CCC([OH2+])CCO	O	211.0
C=CCC(O)CC[OH2+]	O	210.2

C=CCC(O)CCc1ccccc1:

ion formed	atom	proton affinity (kcal/mol)
C=CCC([OH2+])CCc1ccccc1	O	205.6